## Reaction enthalpies from bond strengths (computed, isolated molecules, 298.15 K, bond dissociation enthalpies in kcal/mol, ±0.5 kcal/mol)

ONc1ncc(Br)[nH]1 + methane, C -> Cc1ncc(Br)[nH]1 + hydroxylamine, NO: ΔH 0.1 kcal/mol
  broken: C-N in ONc1ncc(Br)[nH]1 90.3, C-H in methane, C 104.7
  formed: C-C in Cc1ncc(Br)[nH]1 110.1, N-H in hydroxylamine, NO 84.8